Geometry, computed (gas phase, Å, at the energy minimum):

**COC/C=C/C=C/C=C/CO, C9H14O2**

Rotational constants (GHz): 8.528, 0.211, 0.211

25
COC/C=C/C=C/C=C/CO C9H14O2
H -1.3930 1.0620 0.9200
C -1.6697 0.4542 3.5366
C -1.7397 0.0647 4.9754
H 0.4970 -0.1372 -5.7505
C 0.2251 -0.1859 0.4292
H -0.7330 1.6017 5.6007
C 0.3022 0.1782 -0.9693
C 1.3190 -0.7833 -5.4269
C 1.1987 -0.3287 -1.8264
O 1.2114 -1.0955 -4.0578
H -2.3847 1.1970 3.1982
C -0.7664 -0.0440 2.6791
H 0.9380 -0.9197 0.7915
O -1.5621 1.1822 5.8397
H -0.4206 0.9049 -1.3278
H 2.2301 0.5865 -3.4582
H 1.2756 -1.7185 -5.9770
H 0.4670 0.7572 -3.5109
H -1.0028 -0.7156 5.1859
H 2.2659 -0.2797 -5.6455
C -0.6805 0.3284 1.2832
H -2.7248 -0.3291 5.2220
H -0.0526 -0.7812 3.0353
C 1.2821 0.0680 -3.2587
H 1.9180 -1.0664 -1.4878

**COC/C=C/C=C\C=C/CO, C9H14O2**

Rotational constants (GHz): 2.821, 0.302, 0.279

25
COC/C=C/C=C\C=C/CO C9H14O2
H 3.0566 2.8593 2.8544
C -0.2236 -1.3479 -1.9956
H 0.3266 1.9951 3.3440
H -3.4498 0.0865 -3.8490
C 0.7509 0.7055 1.7552
C 1.6070 -0.2030 1.0155
H -0.7692 -0.0738 -0.4437
O 2.9863 2.5093 3.7449
H -4.2627 0.3670 -2.2938
O -2.4045 -0.4029 -2.1284
C -1.4954 -1.2612 -2.7684
H 2.5932 -0.4003 1.4133
C 1.0597 1.3272 2.9077
H -0.2278 0.9018 1.3368
H -4.1009 -1.2865 -2.9253
H 0.5421 -1.9863 -2.4239
H 2.0121 -1.4675 -0.5965
C 2.3518 1.2359 3.6524
C 0.0128 -0.7018 -0.8463
C -3.6148 -0.3097 -2.8425
C 1.2730 -0.8190 -0.1396
H 3.0251 0.5028 3.2068
H -1.9330 -2.2639 -2.8754
H 2.1706 0.9332 4.6827
H -1.2859 -0.8998 -3.7853

**CC(=O)/C=N/CCO, C5H9NO2**

Rotational constants (GHz): 4.889, 0.910, 0.799

17
CC(=O)/C=N/CCO C5H9NO2
N -0.0793 -0.1700 -0.3133
H 1.5420 3.3846 0.0974
H -2.1441 0.0006 0.7671
H -0.8751 -1.8202 1.6438
H 0.1461 -2.2663 -0.5905
C 1.8014 1.3333 -0.3737
C -0.6317 -1.5054 -0.4658
C -1.4983 -1.8063 0.7440
C 1.1616 -0.0118 -0.5229
H 1.8372 -0.8181 -0.8214
H 0.4391 2.2798 0.9664
H -1.2678 -1.4956 -1.3521
O -2.5449 -0.8678 0.8673
C 0.9326 2.4905 0.0190
H 0.1466 2.6284 -0.7219
H -1.9588 -2.7860 0.6351
O 2.9934 1.4302 -0.5784

**NCc1ccc(/C=C/c2ccccc2)c(/C=N/O)c1Cl, C16H15ClN2O**

Rotational constants (GHz): 0.567, 0.142, 0.115

35
NCc1ccc(/C=C/c2ccccc2)c(/C=N/O)c1Cl C16H15ClN2O
Cl -3.5378 -0.9352 2.9320
H -1.0362 1.2364 -1.5355
H -6.3275 2.2983 0.4694
H 2.7960 -2.0221 -0.6498
C -1.4184 -0.6360 1.2627
H 0.8866 -1.4611 -0.0039
O 0.8517 -2.6319 3.2140
C -2.7342 -0.2463 1.5492
C 4.6431 -1.5114 -1.5903
H -3.3305 1.9112 -0.9484
C 5.3890 -0.5253 -2.2329
C 2.7846 0.0222 -1.3341
C 4.8353 0.7341 -2.4239
H -1.3800 -2.3823 2.6148
C -3.4388 0.6846 0.7893
H -4.8695 1.3210 2.2238
H 1.1315 1.3890 -1.0736
C 3.3572 -1.2427 -1.1463
H -5.5019 0.2234 1.0205
H -4.8871 3.0374 0.5565
N -5.3390 2.1663 0.3089
N 0.4851 -1.5790 2.3679
H 1.7892 -2.4740 3.3470
C -4.8461 1.0856 1.1552
H 6.3900 -0.7394 -2.5791
C 1.4323 0.3633 -0.8878
C -1.4964 0.8425 -0.6405
C -2.7901 1.2186 -0.3205
C 3.5466 1.0022 -1.9772
H 5.4043 1.5080 -2.9197
C -0.7806 -0.0702 0.1375
C 0.5775 -0.4577 -0.2585
H 3.1192 1.9855 -2.1274
C -0.7714 -1.6207 2.1379
H 5.0666 -2.4942 -1.4373